# Computed tautomers (gas phase, 298.15 K, ±0.5 kcal/mol)

tautomer A: tautomer B; ΔH (A to B) (kcal/mol); ΔG (A to B) (kcal/mol)
COC1CCC(=O)C(OC)C1: COC1=C(O)CCC(OC)C1; 6.7; 6.3
COC1CCC(=O)C(OC)C1: COC1CC=C(O)C(OC)C1; 8.6; 8.5